Calculated conformers (gas phase, atoms numbered as in the SMILES, hydrogens last, ±0.1 kcal/mol)

CCC/C(O)=C/OC(C)=O

conformer	shape	energy above the lowest (kcal/mol)
1	C1-C2-C3-C4 62°; C2-C3-C4-O5 60°; C3-C4-O5-H18 -180°; C4-C6-O7-C8 -177°; C6-O7-C8-C9 180°	0.00
2	C1-C2-C3-C4 179°; C2-C3-C4-O5 -63°; C3-C4-O5-H18 179°; C4-C6-O7-C8 177°; C6-O7-C8-C9 180°	0.17
3	C1-C2-C3-C4 -65°; C2-C3-C4-O5 78°; C3-C4-O5-H18 -180°; C4-C6-O7-C8 -178°; C6-O7-C8-C9 -179°	1.37
4	C1-C2-C3-C4 73°; C2-C3-C4-O5 -172°; C3-C4-O5-H18 -178°; C4-C6-O7-C8 -178°; C6-O7-C8-C9 179°	1.40
5	C1-C2-C3-C4 -64°; C2-C3-C4-O5 -60°; C3-C4-O5-H18 179°; C4-C6-O7-C8 2°; C6-O7-C8-C9 179°; hydrogen bond O5-H···O10 1.67 Å	2.19

O=C(OCC(F)F)c1nncc2nn[nH]c12

conformer	shape	energy above the lowest (kcal/mol)
1	O1-C2-O3-C4 0°; C2-O3-C4-C5 -174°; O3-C4-C5-F6 -173°; O1-C2-C8-N9 -178°	0.00
2	O1-C2-O3-C4 4°; C2-O3-C4-C5 108°; O3-C4-C5-F6 -66°; O1-C2-C8-N9 -180°	0.18
3	O1-C2-O3-C4 -3°; C2-O3-C4-C5 80°; O3-C4-C5-F6 -180°; O1-C2-C8-N9 180°	0.20
4	O1-C2-O3-C4 3°; C2-O3-C4-C5 98°; O3-C4-C5-F6 63°; O1-C2-C8-N9 177°	1.21